**Calculated reaction enthalpies from bond strengths (gas phase, 298.15 K, bond dissociation enthalpies in kcal/mol, from a machine-learned potential, ±0.6 kcal/mol)**

CC(=O)CSC(=O)CCC#N + CCl -> CCC(=O)SCC(C)=O + N#CCCl
Broken: C-C in CC(=O)CSC(=O)CCC#N 77.6, C-Cl in CCl 83.6
Formed: C-C in CCC(=O)SCC(C)=O 85.1, C-Cl in N#CCCl 71.1
ΔH = 161.2 - 156.2 = 5.0 kcal/mol